Effects of one substituent, computed (gas phase, 298.15 K, ±0.02 eV)

Bond dissociation enthalpy:

substituent: molecule; product; bond dissociation enthalpy (eV)
acetyl: CC(=O)C(=O)CCC(=O)O; CC(=O)C(=O)[CH]CC(=O)O + [H]; 4.010
propargyl: C#CCC(=O)CCC(=O)O; C#CCC(=O)[CH]CC(=O)O + [H]; 4.064
ethynyl: C#CC(=O)CCC(=O)O; C#CC(=O)[CH]CC(=O)O + [H]; 4.024
methylsulfonyl: CS(=O)(=O)C(=O)CCC(=O)O; CS(=O)(=O)C(=O)[CH]CC(=O)O + [H]; 4.041
methoxy: COC(=O)CCC(=O)O; COC(=O)[CH]CC(=O)O + [H]; 4.167

chloro: OC(CCl)CCl; OC([CH]Cl)CCl + [H]; 4.293
hydroxy: OCC(O)CCl; O[CH]C(O)CCl + [H]; 4.125
acetamido: CC(=O)NCC(O)CCl; CC(=O)N[CH]C(O)CCl + [H]; 4.133
acetyl: CC(=O)CC(O)CCl; CC(=O)[CH]C(O)CCl + [H]; 4.103
acetoxy: CC(=O)OCC(O)CCl; CC(=O)O[CH]C(O)CCl + [H]; 4.337

Proton affinity:

substituent: molecule; product; proton affinity (eV)
carboxy: O=C(O)C(=S)Cc1ccc(Cl)cc1; O=C(O)C(=[SH+])Cc1ccc(Cl)cc1; 8.406
4-methoxyphenyl: COc1ccc(C(=S)Cc2ccc(Cl)cc2)cc1; COc1ccc(C(=[SH+])Cc2ccc(Cl)cc2)cc1; 9.527
dimethylphosphino: CP(C)C(=S)Cc1ccc(Cl)cc1; CP(C)C(=[SH+])Cc1ccc(Cl)cc1; 9.261
fluoromethyl: FCC(=S)Cc1ccc(Cl)cc1; FCC(=[SH+])Cc1ccc(Cl)cc1; 8.617
amino: NC(=S)Cc1ccc(Cl)cc1; NC(=[SH+])Cc1ccc(Cl)cc1; 9.304